Geometry, computed (gas phase, Å, at the energy minimum):

**C[S@](=O)/C=C\C=N/c1ccc(N)cc1, C10H12N2OS**

26
C[S@](=O)/C=C\C=N/c1ccc(N)cc1
C -0.644 1.329 -0.510
H -0.467 4.887 2.585
S 0.837 -3.598 -2.003
C -0.675 1.709 1.879
N -0.252 3.923 2.780
O 2.044 -4.360 -2.391
H -0.708 3.614 3.622
H 0.734 -4.792 0.056
C -0.158 -0.587 -1.756
N -0.807 0.511 -1.648
C -0.427 3.068 1.689
H 1.328 -0.364 -0.172
C 0.905 -1.073 -0.873
C -0.441 2.696 -0.701
C 0.012 -4.559 -0.724
H -0.992 -0.199 0.958
H -0.378 3.077 -1.711
C -0.777 0.849 0.794
H -0.337 -5.473 -1.199
H -0.382 -1.195 -2.628
H -0.790 1.322 2.884
C -0.309 3.550 0.382
H -0.125 4.603 0.215
C 1.400 -2.318 -0.906
H -0.827 -3.988 -0.331
H 2.237 -2.631 -0.291

Rotational constants (GHz): 1.846, 0.220, 0.209

**C[S@](=O)/C=C\C=N\c1ccc(N)cc1, C10H12N2OS**

26
C[S@](=O)/C=C\C=N\c1ccc(N)cc1
C -1.543 -2.066 -2.603
C 2.577 1.232 0.197
C 2.277 1.884 2.502
N 2.786 2.412 3.690
H 2.087 2.778 4.313
H -4.971 -2.485 -1.560
C -0.516 -1.236 -2.361
S -2.646 -2.781 -1.418
H 3.539 3.066 3.561
H 0.085 -0.911 -3.202
H 4.088 2.178 1.387
C 1.283 0.713 0.146
C 0.479 0.812 1.287
O -2.518 -2.090 -0.114
H 0.335 1.466 3.319
H -1.733 -2.425 -3.608
C -0.090 -0.699 -1.077
H -0.544 0.463 1.266
C -4.147 -2.150 -2.186
C 3.076 1.795 1.361
H 3.187 1.176 -0.693
H -0.586 -1.052 -0.178
H -4.096 -1.064 -2.207
C 0.971 1.389 2.447
H -4.246 -2.562 -3.188
N 0.867 0.156 -1.079

Rotational constants (GHz): 1.783, 0.221, 0.201

**C[S@](=O)/C=C/C=N\c1ccco1, C8H9NO2S**

21
C[S@](=O)/C=C/C=N\c1ccco1
C 0.161 -0.381 -0.890
C 1.548 0.061 1.763
H -1.655 0.622 -4.305
H 3.201 0.380 3.128
O -2.676 -0.846 -1.230
H 0.424 -0.453 -3.013
C 1.120 0.124 3.960
H -2.145 1.424 -2.773
H -0.569 -0.479 -0.100
S -1.929 -0.929 -2.503
O 0.199 -0.125 1.938
C -0.033 -0.082 3.274
H -3.340 0.500 -3.733
H 1.218 0.198 5.028
H -1.056 -0.212 3.575
H 2.215 -0.049 -1.459
C 1.561 -0.105 -0.591
C -2.299 0.570 -3.429
C -0.242 -0.515 -2.159
C 2.149 0.219 2.980
N 2.147 0.079 0.539

Rotational constants (GHz): 2.042, 0.358, 0.316

**C[S@](=O)/C=C\C=N\c1ccco1, C8H9NO2S**

21
C[S@](=O)/C=C\C=N\c1ccco1
H -1.375 -3.347 0.875
C -0.957 -1.573 -0.185
C -0.202 -0.363 -0.461
H 0.656 -0.116 0.154
H 2.506 3.468 -1.129
C -0.191 2.443 -2.710
C -0.545 -2.415 3.429
H -1.123 -1.495 3.385
H -1.776 -1.755 -0.871
C 0.074 1.515 -1.746
O 1.190 1.878 -1.041
S 0.549 -2.465 1.999
H 0.940 4.330 -3.190
C -0.752 -2.463 0.799
N -0.608 0.368 -1.443
H -1.011 2.397 -3.403
H -1.191 -3.291 3.427
C 1.624 3.048 -1.576
C 0.821 3.442 -2.597
O 1.276 -1.178 1.977
H 0.096 -2.424 4.307

Rotational constants (GHz): 2.366, 0.335, 0.304

**C[S@](=O)/N=C\C=C\C(N)=O, C5H8N2O2S**

18
C[S@](=O)/N=C\C=C\C(N)=O
H -3.896 1.564 0.792
C -0.034 1.294 0.636
H 1.488 -2.055 -1.009
N -1.257 1.616 0.426
C 2.995 -0.914 -0.167
C 0.782 0.262 -0.000
H 2.468 0.671 1.207
H -4.370 0.163 -0.219
H -3.231 -0.066 1.141
O 4.188 -0.820 0.061
H 0.474 1.882 1.399
C 2.041 0.069 0.415
S -2.217 0.907 -0.762
O -1.771 -0.431 -1.200
C -3.576 0.617 0.369
H 0.339 -0.306 -0.804
H 3.104 -2.578 -1.313
N 2.473 -1.876 -0.971

Rotational constants (GHz): 3.157, 0.467, 0.421

**C[S@](=O)/N=C/C=C/CCl, C5H8ClNOS**

17
C[S@](=O)/N=C/C=C/CCl
O 1.238 -2.876 -0.435
C 0.456 -0.284 0.212
S 1.983 -1.796 -1.104
C -0.163 0.951 0.662
H 0.134 1.863 0.161
Cl -3.477 2.126 1.924
N 1.309 -0.273 -0.745
H 0.331 -1.735 -2.795
H -1.546 2.327 3.226
H -1.354 0.030 2.128
H 0.175 -1.219 0.701
H 1.836 -0.899 -3.305
H -1.345 3.080 1.630
C 1.418 -1.768 -2.805
C -1.062 0.959 1.653
H 1.770 -2.688 -3.265
C -1.702 2.201 2.158

Rotational constants (GHz): 3.745, 0.324, 0.323